# Calculated binding of pairs of molecules (isolated molecules, best geometry found, against the relaxed molecules far apart, machine-learned potential, ±0.1 kcal/mol)

{"pair": "C#N with C1CCCC1", "interaction_energy_kcal_per_mol": -1.6, "closest_contact": "N···H 2.89 Å"}
{"pair": "C=C=CCCO with C=O", "interaction_energy_kcal_per_mol": -5.6, "closest_contact": "H···O 1.96 Å"}
{"pair": "c1ccsc1 with CC#N", "interaction_energy_kcal_per_mol": -4.1, "closest_contact": "C···H 2.83 Å"}
{"pair": "F[C@@H]1CSCS1 with C=C", "interaction_energy_kcal_per_mol": -2.8, "closest_contact": "F···H 2.50 Å"}
{"pair": "C=CS with FC(F)F", "interaction_energy_kcal_per_mol": -2.9, "closest_contact": "C···H 2.85 Å"}
{"pair": "CO with CS(C)(=O)=O", "interaction_energy_kcal_per_mol": -8.6, "closest_contact": "H···O 1.97 Å"}
{"pair": "CF with C=CC=O", "interaction_energy_kcal_per_mol": -3.4, "closest_contact": "F···H 2.33 Å"}
{"pair": "OC[C@@H](O)Br with CN(C)C", "interaction_energy_kcal_per_mol": -11.9, "closest_contact": "H···N 1.71 Å"}